Relaxed molecules, computed positions (Å). Atoms in the order of the SMILES, hydrogens last

COC[C@@H](C=O)/C=C/CC#N:

atom,x (Å),y (Å),z (Å)
C1,1.099,-3.094,0.235
O2,0.234,-1.983,0.160
C3,0.443,-1.095,1.232
C4,-0.520,0.064,1.061
C5,-0.501,0.977,2.268
O6,0.239,0.842,3.211
C7,-0.221,0.877,-0.166
C8,-1.104,1.108,-1.134
C9,-0.839,1.913,-2.376
C10,0.505,2.486,-2.415
N11,1.571,2.931,-2.421
H12,2.146,-2.781,0.194
H13,0.881,-3.732,-0.617
H14,0.937,-3.659,1.158
H15,1.477,-0.731,1.240
H16,0.263,-1.592,2.191
H17,-1.540,-0.329,0.978
H18,-1.222,1.812,2.228
H19,0.781,1.288,-0.237
H20,-2.098,0.681,-1.070
H21,-0.971,1.289,-3.262
H22,-1.559,2.728,-2.459

Double bonds: C5=O6, C7=C8
Triple bond: C10#N11

O=C(/C=C\[C@@H](O)C1CCC1)CCO:

atom,x (Å),y (Å),z (Å)
O1,-0.453,-1.172,1.161
C2,0.343,-0.553,1.853
C3,0.858,0.777,1.475
C4,0.362,1.541,0.491
C5,-0.753,1.217,-0.450
O6,-1.287,2.483,-0.834
C7,-0.221,0.430,-1.641
C8,0.821,1.083,-2.574
C9,0.140,0.355,-3.753
C10,-1.126,0.217,-2.876
C11,0.844,-1.114,3.164
C12,0.345,-2.523,3.427
O13,-1.063,-2.573,3.546
H14,1.671,1.165,2.075
H15,0.803,2.517,0.323
H16,-1.513,0.618,0.055
H17,-2.079,2.325,-1.350
H18,0.136,-0.533,-1.276
H19,1.874,0.881,-2.383
H20,0.659,2.158,-2.630
H21,0.046,0.889,-4.695
H22,0.596,-0.616,-3.935
H23,-1.792,1.066,-3.039
H24,-1.700,-0.704,-2.933
H25,1.936,-1.084,3.157
H26,0.519,-0.442,3.963
H27,0.691,-3.188,2.632
H28,0.749,-2.887,4.369
H29,-1.403,-2.331,2.680

Double bonds: O1=C2, C3=C4